Calculated positions (Å), relaxed positions (Å), forces (kcal/mol/Å, ±0.2) and work on the way back, half of force times distance (kcal/mol), distorted molecules. Atoms in the order of the SMILES, hydrogens last

**O=C(/C=C\[C@@H]1CO1)OCC(F)F**

atom x y z x0 y0 z0 Fx Fy Fz work
O1 0.326 1.102 0.775 0.408 0.961 0.621 -57.0 -89.0 -68.7 9.2
C2 -0.306 0.147 0.155 -0.300 0.124 0.117 6.7 84.4 93.0 -2.7
C3 0.157 -0.988 -0.479 0.122 -1.101 -0.582 66.6 -144.9 -83.0 11.3
C4 1.448 -1.601 -0.565 1.393 -1.510 -0.685 -140.1 142.7 88.4 5.0
C5 2.562 -1.012 0.012 2.592 -0.856 -0.137 -9.7 57.1 -18.7 5.7
C6 3.673 -0.865 -0.923 3.813 -0.830 -0.953 114.0 106.8 -64.8 10.8
O7 3.720 -1.674 0.139 3.681 -1.760 0.113 52.9 -99.4 40.8 2.7
O8 -1.691 -0.021 0.165 -1.649 0.213 0.128 17.5 118.1 -1.6 14.2
C9 -2.182 1.377 0.673 -2.154 1.362 0.799 -60.4 -191.2 147.6 9.9
C10 -3.674 1.405 0.607 -3.649 1.320 0.637 80.5 -188.6 -78.7 7.8
F11 -4.096 0.328 1.449 -4.169 0.280 1.329 2.4 -0.1 -38.2 2.2
F12 -4.172 2.351 1.153 -4.165 2.459 1.164 -74.0 170.4 58.3 9.3
H13 -0.643 -1.622 -1.059 -0.671 -1.688 -1.022 34.4 37.8 28.1 -1.2
H14 1.645 -2.287 -1.187 1.595 -2.432 -1.218 15.1 -130.1 -101.3 10.6
H15 2.368 -0.220 0.635 2.455 -0.088 0.609 -3.1 38.7 39.9 1.9
H16 4.570 0.005 -0.843 4.528 -0.035 -0.788 -67.1 -35.7 4.6 2.2
H17 3.809 -1.143 -2.003 3.796 -1.264 -1.944 -23.8 -20.3 28.1 2.2
H18 -1.767 2.209 0.437 -1.757 2.272 0.354 77.4 110.8 -56.8 6.2
H19 -2.004 1.142 1.820 -1.897 1.338 1.857 -2.3 30.1 -48.1 1.9
H20 -3.860 1.217 -0.501 -3.972 1.235 -0.399 -29.9 2.7 31.2 3.3

Sum of the work: 112.7 kcal/mol. Energy above the relaxed shape: 114.0 kcal/mol

**N[C@@H](O)/C=C/C(=O)F**

atom x y z x0 y0 z0 Fx Fy Fz work
N1 1.262 -1.479 1.032 1.291 -1.507 0.987 -72.8 2.6 -114.2 1.5
C2 0.728 -0.055 1.045 0.775 -0.164 1.001 61.6 -72.2 -82.1 7.2
O3 1.693 0.846 0.526 1.688 0.840 0.592 -57.4 71.9 252.1 8.2
C4 -0.500 -0.085 0.204 -0.504 -0.140 0.214 7.3 -184.7 177.7 6.0
C5 -0.732 0.715 -0.665 -0.797 0.798 -0.689 -84.8 205.8 -198.3 13.7
C6 -2.119 0.815 -1.475 -2.043 0.801 -1.465 64.0 33.2 -24.3 2.1
O7 -2.371 1.657 -2.322 -2.361 1.584 -2.297 4.4 -51.8 54.6 2.6
F8 -2.898 -0.218 -1.181 -2.863 -0.225 -1.149 -11.4 4.5 -3.7 -0.3
H9 2.081 -1.605 1.499 2.160 -1.557 1.499 63.9 1.2 38.0 2.6
H10 1.442 -1.814 -0.026 1.453 -1.833 0.044 -12.9 24.9 73.6 2.3
H11 0.557 0.065 2.037 0.549 0.093 2.037 -12.6 30.9 64.6 0.5
H12 1.847 0.618 -0.257 1.980 0.633 -0.300 47.6 -67.1 -232.9 7.7
H13 -1.208 -0.953 0.452 -1.202 -0.941 0.419 24.2 32.7 -8.5 0.4
H14 -0.077 1.623 -0.868 -0.129 1.620 -0.895 -21.1 -31.9 3.3 0.6

Sum of the work: 54.9 kcal/mol. Energy above the relaxed shape: 53.2 kcal/mol

**C=CC[C@@H](C=C)OC/C=C/NC(C)=O**

atom x y z x0 y0 z0 Fx Fy Fz work
C1 -3.487 0.862 1.285 -3.390 0.949 1.436 100.8 112.6 101.1 17.4
C2 -2.400 1.364 0.601 -2.462 1.313 0.554 -126.6 -73.5 -21.8 6.3
C3 -1.509 2.402 0.931 -1.409 2.346 0.806 113.2 -43.1 -279.6 24.3
C4 0.028 1.764 0.606 0.002 1.768 0.719 -61.8 -23.2 131.0 8.2
C5 0.910 2.854 0.721 1.035 2.860 0.712 148.3 92.5 23.5 9.4
C6 1.914 3.121 1.814 1.899 3.088 1.697 -120.0 14.5 -191.7 11.9
O7 0.238 0.922 1.785 0.165 0.890 1.813 -18.5 -32.1 -3.6 1.1
C8 1.081 -0.364 1.567 1.088 -0.165 1.561 1.9 142.9 -59.8 14.4
C9 0.416 -1.271 0.591 0.499 -1.215 0.676 -36.5 109.6 264.3 12.8
C10 1.008 -1.598 -0.384 1.010 -1.509 -0.521 153.2 -33.1 -317.0 20.4
N11 0.491 -2.492 -1.300 0.483 -2.476 -1.375 160.8 78.8 -89.7 3.4
C12 1.033 -2.655 -2.639 1.025 -2.748 -2.606 -119.9 -92.8 99.7 6.4
C13 0.277 -3.849 -3.280 0.349 -3.864 -3.363 37.8 3.2 -68.6 4.2
O14 1.950 -2.111 -3.081 1.989 -2.152 -3.037 71.8 52.9 -35.5 -0.5
H15 -3.393 1.368 2.354 -3.430 1.394 2.421 -28.9 -32.0 -38.4 -1.2
H16 -4.191 0.125 1.145 -4.129 0.197 1.198 -23.9 -33.4 -20.8 -2.5
H17 -2.522 0.876 -0.338 -2.443 0.838 -0.422 34.3 7.2 -34.6 2.7
H18 -1.572 2.773 1.768 -1.535 2.788 1.795 -6.0 85.0 199.8 3.2
H19 -1.301 3.273 0.074 -1.496 3.149 0.070 -41.3 -42.2 47.3 6.5
H20 0.071 1.159 -0.243 0.083 1.204 -0.220 -5.5 -11.3 -40.0 -0.7
H21 0.973 3.491 -0.249 1.037 3.495 -0.168 -0.1 -16.7 43.2 1.7
H22 2.590 3.890 1.626 2.609 3.900 1.637 21.1 24.9 5.1 0.4
H23 1.856 2.475 2.543 1.907 2.467 2.582 4.7 -66.5 92.6 2.2
H24 1.942 0.331 1.182 2.011 0.226 1.125 -9.4 -62.8 6.4 2.8
H25 1.224 -0.622 2.565 1.322 -0.573 2.543 6.2 -25.1 31.7 -0.7
H26 -0.293 -1.800 1.074 -0.391 -1.717 1.038 -65.6 -39.1 17.7 1.3
H27 1.865 -1.040 -1.014 1.884 -1.018 -0.923 -33.7 -23.8 54.8 1.9
H28 -0.230 -2.971 -1.084 -0.323 -2.995 -1.077 -139.9 -95.1 37.1 7.8
H29 0.370 -3.572 -4.386 0.381 -3.634 -4.424 -6.1 -16.8 28.0 0.0
H30 -0.781 -4.033 -3.111 -0.681 -4.021 -3.051 3.1 8.7 14.2 0.6
H31 0.856 -4.819 -3.172 0.908 -4.783 -3.198 -13.8 29.8 3.3 0.1

Sum of the work: 165.9 kcal/mol. Energy above the relaxed shape: 166.1 kcal/mol

**O=C1N[C@@H](c2ccc([N+](=O)[O-])cc2)[C@H]1C(F)(F)F**

atom x y z x0 y0 z0 Fx Fy Fz work
O1 0.293 -3.758 -2.201 0.293 -3.758 -2.201 0.6 -1.0 0.1 0.0
C2 -0.153 -2.803 -1.637 -0.153 -2.803 -1.637 -3.4 2.2 -1.4 0.0
N3 -0.559 -2.573 -0.349 -0.559 -2.573 -0.349 -0.2 0.2 1.7 0.0
C4 -1.064 -1.219 -0.576 -1.064 -1.219 -0.576 0.7 -1.4 0.1 0.0
C5 -0.514 -0.143 0.318 -0.514 -0.143 0.318 -0.4 -0.4 -0.1 0.0
C6 -1.189 1.075 0.393 -1.189 1.075 0.393 -0.2 0.6 -0.5 0.0
C7 -0.713 2.102 1.192 -0.713 2.102 1.192 0.3 -0.1 0.3 0.0
C8 0.442 1.880 1.926 0.442 1.880 1.926 0.0 0.2 0.2 0.0
N9 0.951 2.957 2.787 0.951 2.957 2.787 -0.4 0.2 -0.2 0.0
O10 1.963 2.734 3.433 1.963 2.734 3.433 0.4 -0.3 0.2 0.0
O11 0.328 4.008 2.803 0.328 4.008 2.803 -0.2 0.1 -0.1 0.0
C12 1.130 0.679 1.882 1.130 0.679 1.882 -0.4 -0.3 -0.4 0.0
C13 0.644 -0.335 1.067 0.644 -0.335 1.067 0.9 0.1 0.6 0.0
C14 -0.549 -1.365 -2.047 -0.549 -1.365 -2.047 1.4 -18.7 0.9 0.0
C15 0.569 -0.480 -2.524 0.569 -0.480 -2.524 40.3 -181.3 4.4 0.0
F16 0.917 -0.802 -3.770 0.917 -0.802 -3.770 9.1 -18.3 -17.6 0.0
F17 0.243 0.653 -2.527 0.198 0.807 -2.528 -68.4 232.6 0.0 19.4
F18 1.660 -0.580 -1.761 1.660 -0.580 -1.761 19.7 -15.2 11.1 0.0
H19 -0.748 -3.227 0.395 -0.748 -3.227 0.395 0.3 0.2 0.0 0.0
H20 -2.153 -1.169 -0.567 -2.153 -1.169 -0.567 -0.3 0.1 0.1 0.0
H21 -2.093 1.224 -0.183 -2.093 1.224 -0.183 0.1 -0.1 0.3 0.0
H22 -1.216 3.053 1.261 -1.216 3.053 1.261 -0.2 0.3 0.0 0.0
H23 2.024 0.554 2.472 2.024 0.554 2.472 0.2 -0.1 0.0 0.0
H24 1.172 -1.275 1.008 1.172 -1.275 1.008 -0.3 0.2 -0.2 0.0
H25 -1.341 -1.342 -2.792 -1.341 -1.342 -2.792 0.4 0.2 0.3 0.0

Sum of the work: 19.4 kcal/mol. Energy above the relaxed shape: 16.3 kcal/mol

**C[S@@](=O)[C@@H]1C[C@@H]1/C=C/C#N**

atom x y z x0 y0 z0 Fx Fy Fz work
C1 -2.571 1.726 -0.784 -2.581 1.699 -0.778 -23.9 -41.4 -14.4 0.6
S2 -1.545 0.869 0.403 -1.521 0.867 0.410 22.3 -1.7 1.8 0.3
O3 -1.939 -0.556 0.449 -1.968 -0.547 0.442 -13.0 -2.8 0.0 0.2
C4 -0.079 0.875 -0.633 -0.049 0.922 -0.615 23.2 41.3 2.7 1.3
C5 0.195 -0.255 -1.543 0.218 -0.230 -1.525 23.1 7.9 15.6 0.5
C6 1.144 0.002 -0.309 1.109 -0.008 -0.322 -50.0 -14.9 -11.3 1.0
C7 1.081 -0.972 0.800 1.074 -0.963 0.795 5.3 12.7 2.5 0.0
C8 2.156 -1.193 1.570 2.160 -1.237 1.531 6.7 -17.6 -7.3 0.5
C9 2.146 -2.203 2.587 2.130 -2.177 2.605 -3.1 -0.5 18.1 0.2
N10 2.119 -2.957 3.476 2.134 -2.935 3.482 1.9 8.4 -15.4 0.1
H11 -2.218 2.724 -0.954 -2.229 2.718 -0.931 3.6 10.8 -1.0 -0.1
H12 -2.585 1.093 -1.725 -2.570 1.129 -1.705 -1.1 20.3 23.4 0.6
H13 -3.568 1.709 -0.303 -3.579 1.708 -0.348 10.2 5.1 -11.3 0.2
H14 0.184 1.931 -0.913 0.203 1.926 -0.929 -6.9 -27.5 1.9 0.0
H15 0.639 -0.053 -2.508 0.621 -0.032 -2.505 -6.1 -1.8 -0.2 0.0
H16 -0.486 -1.083 -1.429 -0.476 -1.055 -1.442 1.4 -4.8 -2.3 0.0
H17 2.089 0.462 -0.516 2.081 0.424 -0.518 6.6 1.5 -0.9 -0.1
H18 0.142 -1.457 1.046 0.133 -1.452 1.010 1.5 2.2 -6.0 0.1
H19 3.120 -0.765 1.322 3.111 -0.757 1.338 -1.8 2.7 4.1 0.1

Sum of the work: 5.6 kcal/mol. Energy above the relaxed shape: 5.7 kcal/mol